# Conformers, computed (isolated molecules, atoms numbered as in the SMILES, hydrogens last, ±0.4 kJ/mol)

## C#CC/C=C/C=C/F

{"conformer": "1", "shape": "C2-C3-C4-C5 -1°; C4-C5-C6-C7 180°", "delta_e_kj_per_mol": 0.00}
{"conformer": "2", "shape": "C2-C3-C4-C5 122°; C4-C5-C6-C7 180°", "delta_e_kj_per_mol": 3.19}
{"conformer": "3", "shape": "C2-C3-C4-C5 0°; C4-C5-C6-C7 -42°", "delta_e_kj_per_mol": 11.80}
{"conformer": "4", "shape": "C2-C3-C4-C5 121°; C4-C5-C6-C7 40°", "delta_e_kj_per_mol": 14.08}
{"conformer": "5", "shape": "C2-C3-C4-C5 125°; C4-C5-C6-C7 -41°", "delta_e_kj_per_mol": 14.43}

15
C#CC/C=C/C=C/F conformer 1, 0.00 kJ/mol
C -0.185 -0.024 -3.114
C -0.871 -0.285 -2.158
C -1.696 -0.597 -0.995
C -1.021 -0.366 0.329
C 0.230 0.076 0.494
C 0.832 0.281 1.798
C 2.082 0.716 1.933
F 2.632 0.901 3.142
H 0.409 0.201 -3.964
H -2.017 -1.640 -1.058
H -2.611 -0.001 -1.040
H -1.627 -0.585 1.201
H 0.834 0.294 -0.380
H 0.251 0.074 2.688
H 2.758 0.955 1.125

15
C#CC/C=C/C=C/F conformer 2, 3.19 kJ/mol
C -1.167 -2.881 -2.040
C -1.295 -2.105 -1.128
C -1.424 -1.156 -0.020
C -0.105 -0.551 0.366
C 0.133 0.765 0.363
C 1.403 1.352 0.747
C 1.604 2.666 0.727
F 2.781 3.200 1.084
H -1.062 -3.563 -2.847
H -1.857 -1.680 0.836
H -2.125 -0.368 -0.298
H 0.680 -1.240 0.655
H -0.656 1.446 0.060
H 2.211 0.702 1.058
H 0.879 3.412 0.437

15
C#CC/C=C/C=C/F conformer 3, 11.80 kJ/mol
C -2.598 1.754 -1.001
C -1.526 1.307 -1.322
C -0.226 0.760 -1.699
C 0.520 0.092 -0.577
C 0.084 -0.019 0.680
C 0.814 -0.713 1.743
C 1.433 -1.871 1.542
F 2.121 -2.477 2.523
H -3.544 2.152 -0.729
H 0.390 1.563 -2.113
H -0.366 0.044 -2.512
H 1.493 -0.307 -0.841
H -0.863 0.435 0.948
H 0.831 -0.285 2.737
H 1.436 -2.434 0.621

15
C#CC/C=C/C=C/F conformer 4, 14.08 kJ/mol
C -1.790 2.555 -1.449
C -1.088 1.588 -1.603
C -0.221 0.418 -1.754
C 0.400 0.012 -0.447
C 0.227 -1.190 0.110
C 0.778 -1.589 1.406
C 0.799 -0.766 2.449
F 1.335 -1.137 3.621
H -2.413 3.404 -1.321
H 0.561 0.657 -2.479
H -0.797 -0.412 -2.164
H 1.017 0.753 0.046
H -0.358 -1.934 -0.421
H 1.157 -2.594 1.534
H 0.394 0.235 2.471

## C#CC/C=C\C=C/F

{"conformer": "1", "shape": "C2-C3-C4-C5 116°; C4-C5-C6-C7 179°", "delta_e_kj_per_mol": 0.00}
{"conformer": "2", "shape": "C2-C3-C4-C5 141°; C4-C5-C6-C7 47°", "delta_e_kj_per_mol": 7.99}
{"conformer": "3", "shape": "C2-C3-C4-C5 121°; C4-C5-C6-C7 -49°", "delta_e_kj_per_mol": 12.07}

15
C#CC/C=C\C=C/F conformer 1, 0.00 kJ/mol
C -1.286 2.521 -2.045
C -0.885 2.067 -1.004
C -0.415 1.486 0.255
C -1.000 0.121 0.488
C -0.319 -1.032 0.548
C 1.115 -1.182 0.378
C 1.755 -2.347 0.464
F 1.108 -3.491 0.733
H -1.637 2.922 -2.963
H -0.710 2.147 1.073
H 0.673 1.458 0.254
H -2.075 0.090 0.606
H -0.873 -1.943 0.729
H 1.733 -0.327 0.150
H 2.816 -2.492 0.333

15
C#CC/C=C\C=C/F conformer 2, 7.99 kJ/mol
C -3.098 1.201 1.164
C -1.985 1.044 0.728
C -0.628 0.839 0.223
C 0.114 -0.192 1.026
C 0.947 -1.115 0.532
C 1.329 -1.284 -0.872
C 1.708 -0.328 -1.715
F 1.790 0.962 -1.354
H -4.080 1.344 1.541
H -0.090 1.789 0.253
H -0.668 0.541 -0.825
H -0.076 -0.189 2.092
H 1.367 -1.837 1.221
H 1.366 -2.288 -1.272
H 2.004 -0.488 -2.740

15
C#CC/C=C\C=C/F conformer 3, 12.07 kJ/mol
C -3.048 -0.734 0.586
C -2.114 -0.321 -0.054
C -0.984 0.215 -0.814
C -0.205 1.223 -0.019
C 1.091 1.149 0.303
C 2.020 0.053 0.007
C 1.822 -1.245 0.211
F 0.679 -1.730 0.715
H -3.865 -1.107 1.150
H -1.376 0.703 -1.710
H -0.343 -0.599 -1.144
H -0.756 2.103 0.289
H 1.527 1.995 0.820
H 3.006 0.313 -0.355
H 2.547 -2.019 0.013

## C#CC/C=C\C=C\F

{"conformer": "1", "shape": "C2-C3-C4-C5 116°; C4-C5-C6-C7 180°", "delta_e_kj_per_mol": 0.00}
{"conformer": "2", "shape": "C2-C3-C4-C5 98°; C4-C5-C6-C7 -43°", "delta_e_kj_per_mol": 7.07}
{"conformer": "3", "shape": "C2-C3-C4-C5 140°; C4-C5-C6-C7 43°", "delta_e_kj_per_mol": 10.46}

15
C#CC/C=C\C=C\F conformer 1, 0.00 kJ/mol
C 0.273 -1.019 -3.338
C 0.009 -0.241 -2.456
C -0.322 0.682 -1.368
C -1.096 -0.003 -0.276
C -0.690 -0.177 0.989
C 0.581 0.243 1.551
C 0.876 0.017 2.829
F 2.051 0.391 3.352
H 0.511 -1.702 -4.114
H 0.595 1.126 -0.985
H -0.920 1.500 -1.775
H -2.063 -0.395 -0.564
H -1.362 -0.690 1.667
H 1.321 0.738 0.938
H 0.234 -0.470 3.549

15
C#CC/C=C\C=C\F conformer 2, 7.07 kJ/mol
C -0.127 2.676 -1.098
C 0.315 1.898 -0.290
C 0.824 0.921 0.675
C -0.280 0.162 1.360
C -0.712 -1.060 1.025
C -0.252 -1.881 -0.097
C -0.023 -1.395 -1.313
F 0.382 -2.197 -2.310
H -0.510 3.370 -1.805
H 1.486 0.226 0.157
H 1.419 1.447 1.422
H -0.748 0.658 2.201
H -1.477 -1.508 1.647
H -0.144 -2.947 0.052
H -0.152 -0.370 -1.628

15
C#CC/C=C\C=C\F conformer 3, 10.46 kJ/mol
C 1.333 2.260 2.355
C 0.740 1.395 1.762
C 0.009 0.358 1.033
C -0.541 0.873 -0.269
C -0.568 0.212 -1.433
C -0.107 -1.153 -1.691
C -0.336 -2.179 -0.877
F 0.109 -3.410 -1.171
H 1.859 3.016 2.883
H 0.665 -0.495 0.854
H -0.805 0.001 1.670
H -0.927 1.884 -0.247
H -0.950 0.743 -2.296
H 0.414 -1.353 -2.618
H -0.897 -2.151 0.044